Bond strengths, calculated (gas phase, 298.15 K, from a machine-learned potential, ±0.5 kcal/mol)

NCNC(=O)C(N)C(N)=O:

bond,radicals formed,bond dissociation enthalpy (kcal/mol)
C-N,amino radical ([NH2]) + [CH2]NC(=O)C(N)C(N)=O,82.3
C-N,[CH2]N + [NH]C(=O)C(N)C(N)=O,94.8
C-N,[NH]CN + NC(=O)C(N)[C]=O,104.9
C-C,NCN[C]=O + N[CH]C(N)=O,76.3
C-N,NCNC(=O)[CH]C(N)=O + amino radical ([NH2]),84.0
C-C,N[CH]C(=O)NCN + N[C]=O,79.9
C-N,NCNC(=O)C(N)[C]=O + amino radical ([NH2]),106.3
N-H,[NH]CNC(=O)C(N)C(N)=O + hydrogen atom ([H]),103.1
C-H,N[CH]NC(=O)C(N)C(N)=O + hydrogen atom ([H]),93.0
N-H,NC[N]C(=O)C(N)C(N)=O + hydrogen atom ([H]),110.8
C-H,NCNC(=O)[C](N)C(N)=O + hydrogen atom ([H]),79.4
N-H,[NH]C(C(N)=O)C(=O)NCN + hydrogen atom ([H]),101.3
N-H,[NH]C(=O)C(N)C(=O)NCN + hydrogen atom ([H]),115.7

NCNC(=O)C(N)C1CC1:

bond,radicals formed,bond dissociation enthalpy (kcal/mol)
C-N,amino radical ([NH2]) + [CH2]NC(=O)C(N)C1CC1,82.4
C-N,[CH2]N + [NH]C(=O)C(N)C1CC1,94.8
C-N,[NH]CN + NC([C]=O)C1CC1,99.2
C-C,NCN[C]=O + N[CH]C1CC1,82.3
C-N,NCNC(=O)[CH]C1CC1 + amino radical ([NH2]),79.9
C-C,N[CH]C(=O)NCN + [CH]1CC1,86.9
N-H,[NH]CNC(=O)C(N)C1CC1 + hydrogen atom ([H]),102.3
C-H,N[CH]NC(=O)C(N)C1CC1 + hydrogen atom ([H]),94.3
N-H,NC[N]C(=O)C(N)C1CC1 + hydrogen atom ([H]),111.9
C-H,NCNC(=O)[C](N)C1CC1 + hydrogen atom ([H]),81.5
N-H,[NH]C(C(=O)NCN)C1CC1 + hydrogen atom ([H]),101.1
C-H,NCNC(=O)C(N)[C]1CC1 + hydrogen atom ([H]),107.4
C-H,NCNC(=O)C(N)C1[CH]C1 + hydrogen atom ([H]),109.0

NCNC(=O)C(N)CN:

bond,radicals formed,bond dissociation enthalpy (kcal/mol)
C-N,amino radical ([NH2]) + [CH2]NC(=O)C(N)CN,79.8
C-N,[CH2]N + [NH]C(=O)C(N)CN,93.9
C-N,[NH]CN + NCC(N)[C]=O,97.5
C-C,NCN[C]=O + N[CH]CN,81.4
C-N,NC[CH]C(=O)NCN + amino radical ([NH2]),82.8
C-C,N[CH]C(=O)NCN + [CH2]N,71.0
C-N,[CH2]C(N)C(=O)NCN + amino radical ([NH2]),86.8
N-H,[NH]CNC(=O)C(N)CN + hydrogen atom ([H]),100.9
C-H,N[CH]NC(=O)C(N)CN + hydrogen atom ([H]),93.0
N-H,NC[N]C(=O)C(N)CN + hydrogen atom ([H]),111.9
C-H,NCNC(=O)[C](N)CN + hydrogen atom ([H]),84.2
N-H,[NH]C(CN)C(=O)NCN + hydrogen atom ([H]),100.7
C-H,N[CH]C(N)C(=O)NCN + hydrogen atom ([H]),93.4
N-H,[NH]CC(N)C(=O)NCN + hydrogen atom ([H]),102.5

NCNC(=O)C(N)Cc1ccccc1:

bond,radicals formed,bond dissociation enthalpy (kcal/mol)
C-N,amino radical ([NH2]) + [CH2]NC(=O)C(N)Cc1ccccc1,82.4
C-N,[CH2]N + [NH]C(=O)C(N)Cc1ccccc1,95.9
C-N,[NH]CN + NC([C]=O)Cc1ccccc1,99.4
C-C,NCN[C]=O + N[CH]Cc1ccccc1,84.0
C-N,NCNC(=O)[CH]Cc1ccccc1 + amino radical ([NH2]),84.1
C-C,N[CH]C(=O)NCN + benzyl radical ([CH2]c1ccccc1),67.5
C-C,[CH2]C(N)C(=O)NCN + phenyl radical ([c]1ccccc1),105.2
N-H,[NH]CNC(=O)C(N)Cc1ccccc1 + hydrogen atom ([H]),102.4
C-H,N[CH]NC(=O)C(N)Cc1ccccc1 + hydrogen atom ([H]),93.6
N-H,NC[N]C(=O)C(N)Cc1ccccc1 + hydrogen atom ([H]),110.8
C-H,NCNC(=O)[C](N)Cc1ccccc1 + hydrogen atom ([H]),84.6
N-H,[NH]C(Cc1ccccc1)C(=O)NCN + hydrogen atom ([H]),100.9
C-H,NCNC(=O)C(N)[CH]c1ccccc1 + hydrogen atom ([H]),92.3
C-H,NCNC(=O)C(N)Cc1[c]cccc1 + hydrogen atom ([H]),113.3
C-H,NCNC(=O)C(N)Cc1c[c]ccc1 + hydrogen atom ([H]),112.4
C-H,NCNC(=O)C(N)Cc1cc[c]cc1 + hydrogen atom ([H]),112.9

NCNC(=O)C(N)N:

bond,radicals formed,bond dissociation enthalpy (kcal/mol)
C-N,amino radical ([NH2]) + [CH2]NC(=O)C(N)N,82.4
C-N,[CH2]N + [NH]C(=O)C(N)N,95.9
C-N,[NH]CN + NC(N)[C]=O,100.2
C-C,NCN[C]=O + N[CH]N,83.5
C-N,N[CH]C(=O)NCN + amino radical ([NH2]),78.1
N-H,[NH]CNC(=O)C(N)N + hydrogen atom ([H]),102.3
C-H,N[CH]NC(=O)C(N)N + hydrogen atom ([H]),94.7
N-H,NC[N]C(=O)C(N)N + hydrogen atom ([H]),111.2
C-H,NCNC(=O)[C](N)N + hydrogen atom ([H]),81.6
N-H,[NH]C(N)C(=O)NCN + hydrogen atom ([H]),100.6

NCNC(=O)C(N)O:

bond,radicals formed,bond dissociation enthalpy (kcal/mol)
C-N,amino radical ([NH2]) + [CH2]NC(=O)C(N)O,82.6
C-N,[CH2]N + [NH]C(=O)C(N)O,96.4
C-N,[NH]CN + NC(O)[C]=O,103.5
C-C,NCN[C]=O + N[CH]O,87.5
C-N,NCNC(=O)[CH]O + amino radical ([NH2]),79.9
C-O,N[CH]C(=O)NCN + hydroxyl radical ([OH]),89.9
N-H,[NH]CNC(=O)C(N)O + hydrogen atom ([H]),102.2
C-H,N[CH]NC(=O)C(N)O + hydrogen atom ([H]),93.0
N-H,NC[N]C(=O)C(N)O + hydrogen atom ([H]),112.0
C-H,NCNC(=O)[C](N)O + hydrogen atom ([H]),84.4
N-H,[NH]C(O)C(=O)NCN + hydrogen atom ([H]),102.2
O-H,NCNC(=O)C(N)[O] + hydrogen atom ([H]),110.5

NCNC(=O)C(N)[N+](=O)[O-]:

bond,radicals formed,bond dissociation enthalpy (kcal/mol)
C-N,amino radical ([NH2]) + [CH2]NC(=O)C(N)[N+](=O)[O-],83.0
C-N,[CH2]N + [NH]C(=O)C(N)[N+](=O)[O-],95.7
C-N,[NH]CN + NC([C]=O)[N+](=O)[O-],102.3
C-C,NCN[C]=O + N[CH][N+](=O)[O-],71.4
C-N,NCNC(=O)[CH][N+](=O)[O-] + amino radical ([NH2]),87.3
N-H,[NH]CNC(=O)C(N)[N+](=O)[O-] + hydrogen atom ([H]),103.3
C-H,N[CH]NC(=O)C(N)[N+](=O)[O-] + hydrogen atom ([H]),94.2
N-H,NC[N]C(=O)C(N)[N+](=O)[O-] + hydrogen atom ([H]),109.7
C-H,NCNC(=O)[C](N)[N+](=O)[O-] + hydrogen atom ([H]),75.5
N-H,[NH]C(C(=O)NCN)[N+](=O)[O-] + hydrogen atom ([H]),104.7
C-N,N[CH]C(=O)NCN + O=[N+][O-],49.5

Nc1ccc(C(N)C(=O)NCC2CCC2)cc1:

bond,radicals formed,bond dissociation enthalpy (kcal/mol)
C-N,amino radical ([NH2]) + NC(C(=O)NCC1CCC1)c1cc[c]cc1,103.6
C-C,Nc1cc[c]cc1 + N[CH]C(=O)NCC1CCC1,91.8
C-N,Nc1ccc([CH]C(=O)NCC2CCC2)cc1 + amino radical ([NH2]),72.3
C-C,N[CH]c1ccc(N)cc1 + O=[C]NCC1CCC1,71.3
C-N,Nc1ccc(C(N)[C]=O)cc1 + [NH]CC1CCC1,99.0
C-N,[NH]C(=O)C(N)c1ccc(N)cc1 + [CH2]C1CCC1,97.1
C-C,[CH2]NC(=O)C(N)c1ccc(N)cc1 + [CH]1CCC1,84.0
N-H,[NH]c1ccc(C(N)C(=O)NCC2CCC2)cc1 + hydrogen atom ([H]),89.7
C-H,Nc1[c]cc(C(N)C(=O)NCC2CCC2)cc1 + hydrogen atom ([H]),113.0
C-H,Nc1c[c]c(C(N)C(=O)NCC2CCC2)cc1 + hydrogen atom ([H]),111.7
C-H,N[C](C(=O)NCC1CCC1)c1ccc(N)cc1 + hydrogen atom ([H]),76.6
N-H,[NH]C(C(=O)NCC1CCC1)c1ccc(N)cc1 + hydrogen atom ([H]),100.4
N-H,Nc1ccc(C(N)C(=O)[N]CC2CCC2)cc1 + hydrogen atom ([H]),107.3
C-H,Nc1ccc(C(N)C(=O)N[CH]C2CCC2)cc1 + hydrogen atom ([H]),93.1
C-H,Nc1ccc(C(N)C(=O)NC[C]2CCC2)cc1 + hydrogen atom ([H]),99.5
C-H,Nc1ccc(C(N)C(=O)NCC2[CH]CC2)cc1 + hydrogen atom ([H]),98.2
C-H,Nc1ccc(C(N)C(=O)NCC2C[CH]C2)cc1 + hydrogen atom ([H]),99.2